# Computed geometry (isolated molecules, Å, at the energy minimum)

27
C7H9N5O3S3
C -0.5505 1.5658 -0.9082
N 2.2364 -2.0909 -1.1390
O 0.5283 -0.6405 2.9410
C 1.0989 -1.4260 -0.8179
H -2.4164 -1.0849 -0.5490
C -1.0331 1.0547 -1.8964
H 2.7615 -1.5149 1.8413
C 0.0213 2.2113 0.2354
H 3.2684 1.9032 1.3284
N -2.8605 -1.4956 -1.3601
H 0.3255 -1.2273 -1.5375
C -3.1378 -0.5533 -2.3800
H 1.4918 1.6504 3.1384
S -1.0400 2.5032 1.7039
H -2.3072 -2.2734 -1.6878
O -1.2523 -0.5826 1.1898
N 2.9923 -2.1838 -0.0726
O 2.7016 1.2085 1.6731
H -3.6538 -1.0190 -3.2171
N 2.3510 -1.5885 0.9245
H -3.7411 0.2616 -1.9920
S -1.6761 0.2593 -3.2248
S 0.0783 -0.3048 1.6219
C 1.1639 -1.0925 0.5154
N 1.5659 1.9406 2.1671
C 0.4025 1.4748 1.4771
H 0.6812 3.0446 0.0250

Structure: NCSC#C[C@H]1S[C@@]1(NO)S(=O)(=O)c1cnn[nH]1

29
C9H7F6N3O3S
F 2.6391 1.5546 -0.1538
F 1.0672 2.9322 -0.6940
C 0.4447 -1.6474 1.0131
C -1.3662 1.2296 2.1358
C 0.6064 -0.8125 -0.2649
F 2.9775 -2.4035 -2.2306
H -1.3708 1.2461 3.2298
F 1.5548 1.3093 -2.0027
N -2.0975 2.3107 1.4986
N -2.6313 -0.1971 -1.8794
F 1.0467 -3.1117 -1.5750
H -1.7575 0.2679 1.8124
H -1.7916 3.2039 1.8620
C 1.7481 -2.0349 -1.9307
F 1.1764 -1.5300 -3.0156
H -3.0859 2.2185 1.6999
C -0.8928 0.6274 -0.7415
H 2.4709 -1.9703 1.0631
O 1.8262 -1.1320 -0.9247
C -2.1795 0.8856 -1.2879
N 1.5918 -2.1361 1.5145
S 0.3953 1.3054 1.7514
H 1.5536 -2.6426 2.3796
O -0.6528 -1.8025 1.5071
H -2.7899 1.7709 -1.2926
C 0.4126 0.7836 0.0151
C -0.6714 -0.6507 -1.0483
O -1.6578 -1.2268 -1.7185
C 1.4338 1.6525 -0.7220

Structure: NCS[C@]1(C(F)(F)F)c2cnoc2[C@]1(OC(F)(F)F)C(N)=O

21
C7H6F3N3OS
H 0.6939 0.9909 -1.8642
F 0.3534 2.2551 1.5758
C -2.3735 -2.0715 -0.6706
C -0.8455 -1.5142 0.7637
C 0.4626 -0.0417 1.1343
C -2.1199 -0.8807 -1.3482
N 1.7036 1.0002 -1.8956
F -1.1661 0.9869 2.4856
H 2.0244 0.1408 -2.3169
F -2.8195 -0.6210 -2.4472
C -0.6032 -0.3375 0.0911
N -1.7057 -2.4371 0.4543
H 0.7490 0.9530 3.0410
H -3.1262 -2.7462 -1.0486
C 0.1389 1.0451 2.1446
S 2.1888 -0.1169 0.6574
H 3.3742 1.3349 -0.7149
C 2.2950 1.2294 -0.6202
H 1.8999 2.1371 -0.1780
N -1.2178 0.0424 -1.0019
O 0.0936 -1.3490 1.7584

Structure: NCS[C@]1(C(F)F)Oc2ncc(F)nc21

38
C14H20N2OS
C 1.8873 -0.8149 0.4485
C -0.9821 -0.9034 2.7805
H -1.2796 -0.8773 -1.0278
C 3.7107 -2.4728 -0.0057
C 0.6923 2.2649 0.5882
H 3.9219 -3.1150 -3.0998
H -0.4939 1.4726 -1.6416
C 2.7030 -1.6530 -0.4132
H 1.9486 -1.3024 -2.5032
C 3.5944 -2.6911 -2.1694
H 2.0942 -0.8464 1.5205
S 0.2083 0.4755 2.6157
C -1.2542 0.8561 0.2394
H 1.5968 2.2059 -0.0159
H 4.1294 -2.6911 0.9599
H 0.0011 3.7755 -0.8474
H -3.1926 2.5241 -0.7096
C -2.9926 0.4478 -1.3771
H 0.9519 2.7374 1.5343
C 0.1711 0.7970 0.8122
C -2.5697 1.9442 -1.3943
C -0.4145 3.0262 -0.1757
H -1.0876 3.5305 0.5215
N -0.6633 -2.1742 2.1796
H -2.4981 -0.9667 0.2456
O 4.2671 -3.1137 -1.0596
H -4.0164 0.3361 -1.0238
H -2.6623 2.3878 -2.3842
H -1.9392 -0.5599 2.3955
H 0.2219 -2.5210 2.5239
N 0.9664 -0.0829 -0.0354
C -1.9882 -0.2918 -0.4407
C 2.6315 -1.8021 -1.8406
H -1.0836 -1.0253 3.8576
C -1.1472 1.8930 -0.8682
H -2.9567 0.0249 -2.3799
H -0.5795 -2.0853 1.1756
H -1.8967 1.2906 1.0147

Structure: NCS[C@]1(/N=C/c2ccoc2)CC[C@@H]2CCC[C@H]21

38
C14H20N2OS
N -2.9876 -1.7888 -1.0378
C -0.0454 0.1956 -0.7324
H -0.1515 -1.9333 -2.3720
H -0.4006 3.6935 4.9581
C 1.8251 -2.6327 -1.7093
H -2.6662 4.1446 1.5862
H 1.2574 1.7518 -1.5371
H -1.6722 2.1738 -0.1292
S -1.4331 0.3965 -1.8997
N -0.1499 0.9322 0.5244
H -0.1778 -3.1983 -1.1561
H -3.7092 0.1207 -1.3908
H 2.2648 -1.9330 -2.4234
H 0.5378 1.7650 3.2435
H 2.6046 0.8699 0.2436
C 0.3472 -2.2955 -1.4749
H 1.8386 -1.0483 1.2425
H 1.2898 0.2175 -2.4139
H -0.3476 -1.5710 0.4768
C -1.8942 3.6714 2.1656
H -2.1957 -2.2563 -0.6206
C -0.9795 1.8863 0.6660
C 2.4522 -2.4284 -0.3344
H 3.5398 -2.3551 -0.3558
C -2.8243 -0.3573 -0.9747
H 2.1860 -3.2631 0.3191
C -0.6816 3.4242 3.9572
H -3.0357 -2.0965 -1.9998
H 1.9681 -3.6361 -2.1075
C -1.0402 2.6443 1.9036
H 3.2594 -0.0878 -1.0791
H -2.7381 -0.0532 0.0666
O -1.6924 4.1610 3.4105
C 1.7869 -1.1456 0.1609
C 2.3531 0.1298 -0.5129
C 0.3136 -1.2528 -0.3304
C 1.2420 0.6690 -1.4214
C -0.2437 2.4862 3.0889

Structure: NCS[C@]1(/N=C/c2ccoc2)CC[C@@H]2CCC[C@@H]21

38
C14H20N2OS
C 1.2271 0.7243 -2.7239
C -0.2204 2.6249 -0.7584
N 0.9549 -0.1772 1.3606
C 0.9157 -0.3573 -1.6817
H 0.7128 2.5725 1.2437
H 1.7028 0.3210 -3.6167
H -1.0994 -0.5929 -0.8960
C 0.1792 -2.4987 0.7728
N -0.3217 1.0266 3.9012
C -0.3116 0.1553 -0.8845
H 0.5610 0.8032 3.4567
H -1.0469 3.1764 -0.3129
H 1.8100 -1.8566 2.0006
C 0.9992 -1.4519 1.3944
C -0.7667 1.4519 -1.6091
C 0.6343 1.9856 0.3306
H 1.9028 1.4721 -2.3036
S -1.6017 0.7211 1.4167
H -0.0750 2.3231 -3.4970
C -0.1343 1.3560 -2.9975
C -0.3506 -4.4866 -0.1014
H 1.7700 -0.5708 -1.0413
C 0.0180 0.6029 0.5609
H -0.7148 0.1477 4.2123
O -1.5084 -3.7977 0.0916
H -1.9803 -1.9397 0.8754
H -0.7922 2.6136 2.6543
H -1.8518 1.5109 -1.6687
C -1.1712 -2.5991 0.6234
H 0.3547 3.3261 -1.3640
C 0.7090 -3.7556 0.3098
H -0.4528 -5.4642 -0.5333
H -0.7275 0.6899 -3.6288
H 1.6547 1.8128 -0.0191
H 0.6501 -1.2902 -2.1803
H 1.7437 -4.0492 0.2797
C -1.1978 1.6472 2.9433
H -2.1750 1.8228 3.3905

Structure: NCS[C@]1(/N=C\c2ccoc2)CC[C@H]2CCC[C@H]21